# Heats of reaction (calculated, isolated molecules, 298.15 K, ±3 kJ/mol)

reaction                                                                                                    type                                                   ΔH (kJ/mol)
CS(=O)(=O)C1CCCC1CN + chlorine, ClCl → NCC1CCCC1S(=O)(=O)CCl + hydrogen chloride, Cl                        chlorination of a saturated carbon                     -95.3
CCCC(=O)C=CCOC(C)=O + water, O → acetic acid, CC(=O)O + CCCC(=O)C=CCO                                       hydrolysis of the C(=O)-O bond                         13.7
ON=Cc1nnc(Cl)o1 + methane, C → C=NO + Cc1nnc(Cl)o1                                                          exchange of groups with methane                        9.0
COC(=O)C1CCNC(=O)C1 + chlorine, ClCl → COC(=O)C1CC(=O)NC(Cl)C1 + hydrogen chloride, Cl                      chlorination of a saturated carbon                     -137.7
C=Cc1ccon1 + hydrogen bromide, Br → BrCCc1ccon1                                                             addition of hydrogen bromide to the C=C bond           -62.1
C#Cc1cccc2ccc(C(C)(C)C)cc12 + hydrogen, [H][H] → C=Cc1cccc2ccc(C(C)(C)C)cc12                                hydrogenation of the C#C bond to C=C                   -162.0
C=CC(O)SC=CC(C)C + methane, C → C=CC(O)SC=CCC + ethane, CC                                                  exchange of groups with methane                        19.6
CC(O)CCC=O + water, O → CC(O)CCC(O)O                                                                        hydration of the carbonyl group                        -29.8
O=COCCc1ccccc1 + hydrogen peroxide, OO → O=C(O)OCCc1ccccc1 + water, O                                       oxidation of the C(=O)-H group with hydrogen peroxide  -340.6
C=C=CCC(C)=O + 1,3-butadiene, C=CC=C → C=C1CC=CCC1CC(C)=O                                                   Diels-Alder reaction with 1,3-butadiene                -217.0
Nc1ccc(Cl)nc1 + nitric acid, O[N+](=O)[O-] → Nc1cnc(Cl)c([N+](=O)[O-])c1 + water, O                         nitration of the aromatic ring with nitric acid        -93.2
COC(=O)c1ccc2nc(C(C)C)[nH]c2c1 + chlorine, ClCl → COC(=O)c1ccc2nc(C(C)C)[nH]c2c1Cl + hydrogen chloride, Cl  chlorination of the aromatic ring                      -104.9